# Computed acidities of C1CC2NSCC12 (gas phase, 298.15 K, from a machine-learned potential, ±0.4 kcal/mol)

{"ion_formed": "C1CC2[N-]SCC12", "atom": "N", "deprotonation_enthalpy_kcal_per_mol": 374.5}